Calculated isomers (isolated molecules, 298.15 K):

C14H24ClNO (±1.1 kJ/mol):

isomer	relative enthalpy (kJ/mol)
CC(=O)[C@@H]1CC[C@@H]2C[C@H](Cl)N[C@@H]2[C@H]1C(C)(C)C	0.0
CC(=O)[C@@H]1CC[C@H]2C[C@@H](Cl)N[C@@H]2[C@@H]1C(C)(C)C	18.5
CC(=O)[C@@H]1CC[C@@H]2C[C@H](Cl)N[C@H]2[C@@H]1C(C)(C)C	9.0
CC(=O)[C@@H]1CC[C@@H]2C[C@@H](Cl)N[C@H]2[C@@H]1C(C)(C)C	0.9

C5H12O5S (±0.9 kJ/mol):

isomer	relative enthalpy (kJ/mol)
COC[C@@H](O)[C@H](O)S(C)(=O)=O	0.0
COC[C@@H](O)[C@@H](O)S(C)(=O)=O	2.6

C9H16N2O2 (±2 kJ/mol):

isomer	relative enthalpy (kJ/mol)
O=[N+]([O-])[C@@H]1CCC[C@@H]2CCCN[C@H]21	220.3
O=C(O[C@@H]1CCNC1)[C@@H]1CCNC1	37.7
C1C[C@@H]2NCCO[C@@H]3OCN[C@@]32C1	79.2
COC(=O)[C@@]1(N)CN[C@H]2CCC[C@H]21	0.0
N#C[C@@H]1CCCC[C@@H](NO)[C@@H](O)C1	196.2
COC(=O)[C@@]12CCN[C@@H]1CCCN2	10.7

C11H14ClOPS (±3 kJ/mol):

isomer	relative enthalpy (kJ/mol)
CP(C)CC(=O)SCc1ccc(Cl)cc1	0.0
CP(C)COC(=S)Cc1ccc(Cl)cc1	70.3
CP(C)CSC(=O)Cc1ccc(Cl)cc1	9.8

C8H16FNS (±0.9 kJ/mol):

isomer	relative enthalpy (kJ/mol)
C[C@@H]1CC[C@](C)(N(C)CF)S1	2.7
C[C@@H]1CC[C@@](C)(N(C)CF)S1	0.0

C14H23NO2S (±1.2 kJ/mol):

isomer	relative enthalpy (kJ/mol)
COC(=O)[C@@H]1CC[C@@H]2[C@H]3NCCC[C@H]3CC[C@@H]2S1	33.9
COC(=O)[C@@H]1CC[C@@H]2[C@@H]3NCCC[C@@H]3CC[C@H]2S1	0.0
COC(=O)[C@@H]1CC[C@@H]2[C@H]3NCCC[C@H]3CC[C@H]2S1	24.7
COC(=O)[C@@H]1CC[C@H]2[C@@H]3NCCC[C@@H]3CC[C@@H]2S1	12.8

C10H9ClS (±2 kJ/mol):

isomer	relative enthalpy (kJ/mol)
SC=C=CCc1ccc(Cl)cc1	78.3
CSC1=C[C@@H]1c1ccc(Cl)cc1	139.3
Cl[C@H]1C=C[C@H](c2cccs2)C=C1	14.6
C=CCC(=S)c1ccc(Cl)cc1	17.2
C#CCSCc1ccc(Cl)cc1	90.4
C=C(S)/C=C/c1ccc(Cl)cc1	0.0

C12H11F3OS (±1.1 kJ/mol):

isomer	relative enthalpy (kJ/mol)
C=C[C@@H](O)S/C=C\c1ccc(C(F)(F)F)cc1	2.1
C=C[C@@H](O)S/C=C/c1ccc(C(F)(F)F)cc1	0.0